Reaction enthalpies from bond strengths, computed (isolated molecules, 298.15 K, bond dissociation enthalpies in kJ/mol, from a machine-learned potential, ±2 kJ/mol)

CC(S)C=O + ClCl (chlorine) -> CC(S)Cl + O=CCl
Broken: C-C in CC(S)C=O 324.1, Cl-Cl in ClCl (chlorine) 242.0
Formed: C-Cl in CC(S)Cl 323.6, C-Cl in O=CCl 347.1
ΔH = 566.1 - 670.7 = -104.6 kJ/mol

CCC(C=O)CC(=O)O + OO (hydrogen peroxide) -> O (water) + O=CC(CCO)CC(=O)O
Broken: H-C in CCC(C=O)CC(=O)O 422.8, O-O in OO (hydrogen peroxide) 209.5
Formed: H-O in O (water) 496.4, C-O in O=CC(CCO)CC(=O)O 392.6
ΔH = 632.3 - 889.0 = -256.7 kJ/mol

CCCC(C#N)C=O + C (methane) -> CC(C)CC(C#N)C=O + [H][H] (hydrogen)
Broken: C-H in CCCC(C#N)C=O 414.4, C-H in C (methane) 438.0
Formed: C-C in CC(C)CC(C#N)C=O 370.5, H-H in [H][H] (hydrogen) 435.4
ΔH = 852.4 - 805.9 = 46.5 kJ/mol

CCCC(C=O)C1CC1 + CCl (chloromethane) -> CCC(C=O)C1CC1 + CCCl (chloroethane)
Broken: C-C in CCCC(C=O)C1CC1 369.7, C-Cl in CCl (chloromethane) 349.7
Formed: C-C in CCC(C=O)C1CC1 374.8, C-Cl in CCCl (chloroethane) 354.2
ΔH = 719.4 - 729.0 = -9.6 kJ/mol

COC(=O)C(C=O)CS(C)=O + CCl (chloromethane) -> CC=O (acetaldehyde) + COC(=O)C(Cl)CS(C)=O
Broken: C-C in COC(=O)C(C=O)CS(C)=O 315.7, C-Cl in CCl (chloromethane) 349.7
Formed: C-C in CC=O (acetaldehyde) 353.0, C-Cl in COC(=O)C(Cl)CS(C)=O 308.2
ΔH = 665.4 - 661.2 = 4.2 kJ/mol

COC(=O)CC(C=O)c1ccco1 + OO (hydrogen peroxide) -> O (water) + COC(=O)CC(C(=O)O)c1ccco1
Broken: H-C in COC(=O)CC(C=O)c1ccco1 379.9, O-O in OO (hydrogen peroxide) 209.5
Formed: H-O in O (water) 496.4, C-O in COC(=O)CC(C(=O)O)c1ccco1 459.9
ΔH = 589.4 - 956.3 = -366.9 kJ/mol

COC(C=O)Cc1ccc(F)cc1 + C (methane) -> COC (dimethyl ether) + O=CCCc1ccc(F)cc1
Broken: O-C in COC(C=O)Cc1ccc(F)cc1 316.2, C-H in C (methane) 438.0
Formed: O-C in COC (dimethyl ether) 349.5, C-H in O=CCCc1ccc(F)cc1 378.9
ΔH = 754.2 - 728.4 = 25.8 kJ/mol